Tautomeric equilibria, computed (isolated molecules, 298.15 K, ±0.02 eV):

tautomer A,tautomer B,ΔH (A to B) (eV),ΔG (A to B) (eV),B at equilibrium (%)
OC=C(C=CCF)C=C(O)O,O=CC(C=CCF)CC(=O)O,-1.064,-1.095,>99
O=CC(C=CCF)C=C(O)O,O=CC(C=CCF)CC(=O)O,-1.022,-1.045,>99
O=C(O)CC(C=CCF)=CO,O=CC(C=CCF)CC(=O)O,-0.099,-0.144,>99
CCC1C=CN=CC1=S,CCc1ccncc1S,-1.266,-1.275,>99
C=CCN=C(O)CCN,C=CCNC(=O)CCN,-0.510,-0.542,>99
C=CCNC(O)=CCN,C=CCNC(=O)CCN,-0.893,-0.914,>99
N=c1cc[nH]cc1C(F)(F)F,Nc1ccncc1C(F)(F)F,-0.683,-0.679,>99
CC=C1C=NC(C(N)=O)C=N1,CCc1cnc(C(N)=O)cn1,-1.051,-1.054,>99
CCc1cnc(C(=N)O)cn1,CCc1cnc(C(N)=O)cn1,-0.571,-0.586,>99
CC=C1C=NC(C(=N)O)C=N1,CCc1cnc(C(N)=O)cn1,-1.622,-1.641,>99
O=C(C=CO)C1CCC1,O=CCC(=O)C1CCC1,0.196,0.145,<1
O=CCC(O)=C1CCC1,O=CCC(=O)C1CCC1,-0.447,-0.456,>99
OC=CC(O)=C1CCC1,O=CCC(=O)C1CCC1,-0.528,-0.548,>99
O=CC=C(O)C1CCC1,O=CCC(=O)C1CCC1,0.170,0.109,1
N#CC1=NC(=C(O)O)N=C1,N#Cc1c[nH]c(C(=O)O)n1,-0.898,-0.905,>99
N#Cc1cnc(C(=O)O)[nH]1,N#Cc1c[nH]c(C(=O)O)n1,-0.054,-0.051,88
N#CC1=NC(C(=O)O)N=C1,N#Cc1c[nH]c(C(=O)O)n1,-1.208,-1.183,>99
COCCCCCN=C(C)O,COCCCCCNC(C)=O,-0.495,-0.558,>99
C=C(O)NCCCCCOC,COCCCCCNC(C)=O,-1.127,-1.139,>99